Calculated conformers (gas phase, atoms numbered as in the SMILES, hydrogens last, ±0.1 kcal/mol)

NN[C@]1(C(=O)O)CCCCN1/C=C\n1ccc2c1CCC2:

conformer: shape | relative energy (kcal/mol)
- 1: H22-N1-N2-C3 31°; N1-N2-C3-C4 -172°; N2-C3-C4-O5 -138°; C3-C4-O6-H25 179°; C10-N11-C12-C13 -71° | 0.00
- 2: H22-N1-N2-C3 147°; N1-N2-C3-C4 52°; N2-C3-C4-O5 -155°; C3-C4-O6-H25 177°; C10-N11-C12-C13 -102° | 2.44
- 3: H22-N1-N2-C3 32°; N1-N2-C3-C4 66°; N2-C3-C4-O5 -85°; C3-C4-O6-H25 -177°; C10-N11-C12-C13 -59° | 2.45
- 4: H22-N1-N2-C3 -150°; N1-N2-C3-C4 59°; N2-C3-C4-O5 59°; C3-C4-O6-H25 180°; C10-N11-C12-C13 -59° | 2.83
- 5: H22-N1-N2-C3 -69°; N1-N2-C3-C4 73°; N2-C3-C4-O5 -30°; C3-C4-O6-H25 -10°; C10-N11-C12-C13 53°; hydrogen bond N1-H···O5 2.11 Å | 3.11

NN[C@]1(C(=O)O[C@@H](O)[N+](=O)[O-])CCC[C@H](N)C1:

- 1: H18-N1-N2-C3 -94°; N1-N2-C3-C4 48°; N2-C3-C4-O5 -141°; C3-C4-O6-C7 177°; C4-O6-C7-O8 128°; N2 on C3 axial; C4 on C3 equatorial; N16 on C15 axial; hydrogen bond O8-H···O10 2.05 Å | 0.00
- 2: H18-N1-N2-C3 80°; N1-N2-C3-C4 51°; N2-C3-C4-O5 -140°; C3-C4-O6-C7 180°; C4-O6-C7-O8 105°; N2 on C3 axial; C4 on C3 equatorial; N16 on C15 axial | 1.18
- 3: H18-N1-N2-C3 -93°; N1-N2-C3-C4 49°; N2-C3-C4-O5 -145°; C3-C4-O6-C7 172°; C4-O6-C7-O8 134°; hydrogen bond O8-H···O10 2.07 Å | 4.32
- 4: H18-N1-N2-C3 96°; N1-N2-C3-C4 -50°; N2-C3-C4-O5 132°; C3-C4-O6-C7 175°; C4-O6-C7-O8 101° | 5.59
- 5: H18-N1-N2-C3 -93°; N1-N2-C3-C4 54°; N2-C3-C4-O5 -131°; C3-C4-O6-C7 -178°; C4-O6-C7-O8 -57°; hydrogen bond O8-H···O5 2.09 Å | 5.84